Calculated conformers (gas phase, atoms numbered as in the SMILES, hydrogens last, machine-learned potential, ±0.1 kcal/mol)

N[C@H](CO)[N+](=O)[O-]:

conformer	shape	energy above the lowest (kcal/mol)
1	H8-N1-C2-C3 -169°; N1-C2-C3-O4 62°; C2-C3-O4-H13 -49°; N1-C2-N5-O6 23°	0.00
2	H8-N1-C2-C3 176°; N1-C2-C3-O4 -48°; C2-C3-O4-H13 -62°; N1-C2-N5-O6 -111°; hydrogen bond O4-H···O7 2.12 Å	0.23
3	H8-N1-C2-C3 59°; N1-C2-C3-O4 177°; C2-C3-O4-H13 73°; N1-C2-N5-O6 114°; hydrogen bond O4-H···O6 2.17 Å	0.69
4	H8-N1-C2-C3 69°; N1-C2-C3-O4 -49°; C2-C3-O4-H13 79°; N1-C2-N5-O6 -172°	0.94
5	H8-N1-C2-C3 65°; N1-C2-C3-O4 -170°; C2-C3-O4-H13 -64°; N1-C2-N5-O6 46°	2.04

C1CC[C@H]2C[C@H]3CCN[C@H]3C[C@H]2NC1:

conformer	shape	energy above the lowest (kcal/mol)
1	differs in other angles	0.00
2	differs in other angles	1.51
3	C3 on C4 axial; C7 on C6 axial; N9 on C10 equatorial; N13 on C12 equatorial	1.83
4	differs in other angles	2.26
5	differs in other angles	4.29

C1CC[C@H]2C[C@H]3CCN[C@@H]3C[C@H]2NC1:

conformer	shape	energy above the lowest (kcal/mol)
1	C3 on C4 equatorial; C7 on C6 equatorial; N9 on C10 equatorial; N13 on C12 axial	0.00
2	C3 on C4 equatorial; C7 on C6 equatorial; N9 on C10 equatorial; N13 on C12 axial	1.47
3	C3 on C4 equatorial; C7 on C6 equatorial; N9 on C10 equatorial; N13 on C12 axial	3.88